# Conformers (calculated, isolated molecules, atoms numbered as in the SMILES, hydrogens last, ±0.1 kcal/mol)

## C=C[C@H](C#N)N/C=C\Oc1ccccc1

conformer: shape | relative energy (kcal/mol)
1: C1-C2-C3-C4 0°; C2-C3-N6-C7 66°; C3-N6-C7-C8 141°; C7-C8-O9-C10 -144°; C8-O9-C10-C11 -156° | 0.00
2: C1-C2-C3-C4 3°; C2-C3-N6-C7 -171°; C3-N6-C7-C8 -144°; C7-C8-O9-C10 -144°; C8-O9-C10-C11 -158° | 0.36
3: C1-C2-C3-C4 -118°; C2-C3-N6-C7 -69°; C3-N6-C7-C8 -143°; C7-C8-O9-C10 147°; C8-O9-C10-C11 -21° | 1.95

## C=C[C@H](C#N)N/C=C/S(C)(=O)=O

1: C1-C2-C3-C4 3°; C2-C3-N6-C7 -170°; C3-N6-C7-C8 9°; C7-C8-S9-C10 111° | 0.00
2: C1-C2-C3-C4 -9°; C2-C3-N6-C7 70°; C3-N6-C7-C8 -10°; C7-C8-S9-C10 -112° | 1.34
3: C1-C2-C3-C4 -124°; C2-C3-N6-C7 -168°; C3-N6-C7-C8 -11°; C7-C8-S9-C10 110° | 1.48
4: C1-C2-C3-C4 136°; C2-C3-N6-C7 75°; C3-N6-C7-C8 -13°; C7-C8-S9-C10 -112° | 1.81
5: C1-C2-C3-C4 3°; C2-C3-N6-C7 -156°; C3-N6-C7-C8 -158°; C7-C8-S9-C10 110° | 2.26

## C=C[C@H](C#N)N/C=C/SC

1: C1-C2-C3-C4 4°; C2-C3-N6-C7 -172°; C3-N6-C7-C8 11°; C7-C8-S9-C10 120° | 0.00
2: C1-C2-C3-C4 3°; C2-C3-N6-C7 -167°; C3-N6-C7-C8 -149°; C7-C8-S9-C10 113° | 1.71
3: C1-C2-C3-C4 -12°; C2-C3-N6-C7 72°; C3-N6-C7-C8 -13°; C7-C8-S9-C10 -121° | 1.75
4: C1-C2-C3-C4 141°; C2-C3-N6-C7 -172°; C3-N6-C7-C8 12°; C7-C8-S9-C10 -113° | 2.07
5: C1-C2-C3-C4 -118°; C2-C3-N6-C7 -174°; C3-N6-C7-C8 -142°; C7-C8-S9-C10 -124° | 3.11

## C=C[C@H](C#N)N/C=C\SC

1: C1-C2-C3-C4 2°; C2-C3-N6-C7 -169°; C3-N6-C7-C8 -144°; C7-C8-S9-C10 121° | 0.00
2: C1-C2-C3-C4 1°; C2-C3-N6-C7 66°; C3-N6-C7-C8 146°; C7-C8-S9-C10 -122° | 0.23
3: C1-C2-C3-C4 -122°; C2-C3-N6-C7 -67°; C3-N6-C7-C8 151°; C7-C8-S9-C10 82° | 2.36
4: C1-C2-C3-C4 -119°; C2-C3-N6-C7 -65°; C3-N6-C7-C8 -152°; C7-C8-S9-C10 -79° | 2.38

## C=C[C@H](C#N)N/C=C/[SiH3]

1: C1-C2-C3-C4 3°; C2-C3-N6-C7 -171°; C3-N6-C7-C8 11° | 0.00
2: C1-C2-C3-C4 3°; C2-C3-N6-C7 -166°; C3-N6-C7-C8 -151° | 1.08
3: C1-C2-C3-C4 142°; C2-C3-N6-C7 -171°; C3-N6-C7-C8 12° | 1.30
4: C1-C2-C3-C4 -3°; C2-C3-N6-C7 -74°; C3-N6-C7-C8 -12° | 1.42
5: C1-C2-C3-C4 -12°; C2-C3-N6-C7 71°; C3-N6-C7-C8 -12° | 1.82

## C=C[C@H](C#N)N/C=C\[SiH3]

1: C1-C2-C3-C4 0°; C2-C3-N6-C7 64°; C3-N6-C7-C8 152° | 0.00
2: C1-C2-C3-C4 137°; C2-C3-N6-C7 -165°; C3-N6-C7-C8 -151° | 0.63
3: C1-C2-C3-C4 1°; C2-C3-N6-C7 -79°; C3-N6-C7-C8 148° | 0.80
4: C1-C2-C3-C4 1°; C2-C3-N6-C7 59°; C3-N6-C7-C8 -153° | 1.28
5: C1-C2-C3-C4 -122°; C2-C3-N6-C7 177°; C3-N6-C7-C8 148° | 1.30